# Geometry and vibrations (computed, isolated molecules, Å, at the energy minimum)

## C=C(/C=N/O)[C@]1(/C=C(\[C@@H]2CCCCN2)S(N)(=O)=O)CCCSC1, C15H25N3O3S2

Vibrational wavenumbers, cm⁻¹: 25, 42, 50, 66, 79, 89, 102, 118, 133, 142, 150, 161, 172, 201, 214, 227, 246, 261, 267, 284, 301, 315, 326, 343, 365, 372, 404, 414, 426, 442, 454, 470, 471, 490, 522, 542, 566, 605, 614, 623, 634, 660, 692, 728, 730, 762, 768, 787, 835, 848, 856, 864, 876, 881, 906, 919, 946, 948, 953, 960, 971, 987, 996, 1008, 1028, 1050, 1071, 1076, 1090, 1091, 1096, 1114, 1142, 1154, 1161, 1177, 1187, 1195, 1223, 1240, 1271, 1289, 1292, 1298, 1302, 1310, 1324, 1333, 1337, 1362, 1368, 1375, 1382, 1388, 1391, 1396, 1406, 1413, 1421, 1465, 1469, 1472, 1482, 1486, 1491, 1497, 1501, 1509, 1511, 1589, 1635, 1670, 1679, 2922, 2961, 3010, 3030, 3038, 3042, 3054, 3058, 3071, 3077, 3083, 3088, 3093, 3108, 3112, 3116, 3123, 3125, 3153, 3187, 3249, 3530, 3545, 3662, 3840
Zero-point energy: 10.978 eV
Entropy at 298.15 K (vibrations below 60 cm^-1 counted as 60): 665.4 J/(mol K)
Rotational constants (GHz): 0.282, 0.175, 0.142

48
C=C(/C=N/O)[C@]1(/C=C(\[C@@H]2CCCCN2)S(N)(=O)=O)CCCSC1
C 1.0082 2.5086 -0.1704
H 4.5753 -0.9514 0.4366
C -0.7490 0.6825 1.1071
O 1.6053 0.5121 3.5624
H 2.7980 0.2725 1.3086
H -1.3714 1.0406 1.9158
H -4.2312 0.2502 -1.5326
C -0.1569 2.6160 -2.2296
N 2.6020 -0.6747 1.0123
H 0.6916 3.1938 -2.5907
H 4.0865 -2.9463 -0.9970
H -2.1870 2.8910 0.5633
H 1.7216 3.1775 -0.6323
H -4.7104 -0.8107 -0.2051
C -1.1455 1.1762 -0.2734
H 3.4979 -0.5649 -0.9148
H 1.1515 -0.2576 -0.4634
H -2.7003 2.4624 -1.0725
C 0.2586 -0.1324 1.4406
H -1.7751 2.9754 -4.6814
O 0.7262 -1.8177 3.3761
S 0.5859 -0.4122 3.1660
C -2.4070 2.0582 -0.1058
C -3.9193 -0.1565 -0.5684
S -3.8105 1.1916 0.6284
O -0.9587 3.1369 -4.2030
H -2.3303 -1.3363 0.2600
C -1.4861 0.0018 -1.2221
N -0.7855 0.0796 3.9248
H 0.9966 -2.7871 1.2074
N -1.1772 2.4770 -2.9874
H -1.3187 -0.7008 4.2773
C 1.9397 -2.8440 -0.7361
H 1.1875 2.2205 0.8541
H -0.5771 0.7742 4.6260
C -0.0583 2.0786 -0.8667
H 1.8051 -2.3659 -1.7122
C 3.5796 -1.1261 0.0309
H -0.5904 -0.5890 -1.4070
C -2.6012 -0.9017 -0.7041
C 3.3659 -2.6037 -0.2532
H 3.5401 -3.1628 0.6679
C 1.2422 -0.7836 0.4980
H -0.0839 -2.3707 -0.1236
H -1.7925 0.4200 -2.1796
H -2.7322 -1.7266 -1.4087
C 0.9344 -2.2646 0.2537
H 1.7559 -3.9099 -0.8762

## C=C(/C=N/O)[C@H]1C[C@H]([N+](=O)[O-])[C@](O)(CN)[C@]1(CC)C(C)(C)C, C15H27N3O4

Vibrational wavenumbers, cm⁻¹: 35, 57, 61, 81, 116, 128, 148, 160, 168, 174, 183, 195, 210, 215, 228, 239, 250, 267, 268, 280, 291, 304, 310, 316, 328, 332, 341, 376, 393, 405, 414, 417, 440, 452, 466, 471, 519, 556, 583, 630, 638, 665, 688, 693, 722, 738, 758, 796, 832, 848, 869, 880, 912, 942, 942, 947, 951, 963, 967, 971, 983, 1004, 1007, 1028, 1033, 1043, 1047, 1061, 1078, 1094, 1105, 1116, 1142, 1160, 1179, 1224, 1230, 1236, 1250, 1255, 1266, 1293, 1297, 1320, 1336, 1353, 1357, 1366, 1388, 1394, 1404, 1407, 1411, 1414, 1419, 1436, 1443, 1444, 1461, 1485, 1490, 1496, 1498, 1503, 1513, 1516, 1518, 1528, 1532, 1537, 1598, 1653, 1679, 1684, 3040, 3044, 3050, 3050, 3061, 3061, 3077, 3089, 3106, 3108, 3111, 3117, 3119, 3121, 3138, 3141, 3149, 3159, 3160, 3168, 3174, 3192, 3252, 3533, 3592, 3620, 3841
Zero-point energy: 11.562 eV
Entropy at 298.15 K (vibrations below 60 cm^-1 counted as 60): 646.4 J/(mol K)
Rotational constants (GHz): 0.423, 0.212, 0.188

49
C=C(/C=N/O)[C@H]1C[C@H]([N+](=O)[O-])[C@](O)(CN)[C@]1(CC)C(C)(C)C
C 0.4503 -1.4202 -1.1960
C 1.5577 1.4299 1.3541
C 0.1752 -1.4633 1.7870
C -2.0408 -1.1983 0.5598
H 0.7325 -2.2520 -0.5492
H 0.3351 2.5051 -2.6064
H -1.7514 1.4200 -2.7075
H 1.2497 2.2363 0.7031
H -1.4058 -3.1651 0.0801
H -0.8020 -0.0239 -3.0167
H 1.4057 -2.4246 -2.8204
H -0.6376 2.4250 0.5622
H -2.0910 -0.0524 -1.8081
C -1.2907 0.5515 -2.2344
H -0.9097 0.3408 1.4291
N -4.2433 -0.4535 -0.0007
C 0.2536 -0.1567 -0.3108
C 0.8050 1.8197 -1.8986
H -0.5349 -1.6906 -1.5704
C -2.2286 -2.4789 0.2142
H 3.0846 1.4260 2.7500
O 2.7083 0.1746 -0.3058
H -2.0964 1.6763 -0.0720
C 1.4215 -1.4281 -2.3772
H 2.4378 -1.2010 -2.0753
H -0.0226 -1.2530 2.8353
C -0.3053 1.0516 -1.1619
O 2.0265 -0.3848 3.6168
C -1.1203 2.0732 -0.3449
H -1.3015 2.9447 -0.9757
C 1.6171 -1.1365 1.4298
C -3.2171 -0.3330 0.7490
H 3.3601 0.6712 0.2198
C 1.5731 0.1260 0.5141
H 3.0879 2.7294 1.7746
N 2.9197 1.7358 1.8026
O 3.6443 -1.3361 2.5390
H 0.8503 1.3614 2.1798
N 2.4915 -0.9479 2.6297
C -0.6966 -0.5737 0.8743
H -3.2080 0.4156 1.5394
H 1.4238 2.4137 -1.2300
H -5.9392 0.2760 -0.2419
H -0.0220 -2.5187 1.6186
O -5.2490 0.4320 0.4065
H 1.4723 1.1632 -2.4461
H 2.1240 -1.9204 0.8805
H 1.1348 -0.7296 -3.1589
H -3.2286 -2.8566 0.0594

## C=C(/C=N/O)[C@H]1C[C@@H]([N+](=O)[O-])[C@](O)(CN)[C@@]1(CC)C(C)(C)C, C15H27N3O4

Vibrational wavenumbers, cm⁻¹: 45, 58, 71, 72, 101, 120, 134, 152, 155, 172, 181, 196, 227, 232, 237, 256, 274, 278, 291, 296, 302, 322, 328, 344, 360, 368, 370, 386, 396, 400, 404, 415, 433, 437, 493, 506, 515, 563, 581, 631, 640, 676, 694, 714, 735, 749, 756, 781, 823, 849, 853, 893, 917, 935, 939, 950, 951, 956, 967, 976, 978, 991, 1006, 1017, 1028, 1038, 1054, 1056, 1072, 1103, 1115, 1124, 1147, 1153, 1178, 1219, 1237, 1245, 1253, 1262, 1270, 1283, 1299, 1312, 1335, 1342, 1363, 1370, 1388, 1397, 1403, 1404, 1411, 1418, 1427, 1429, 1432, 1467, 1478, 1490, 1492, 1496, 1502, 1504, 1513, 1516, 1522, 1525, 1527, 1540, 1608, 1649, 1652, 1679, 3029, 3032, 3043, 3047, 3053, 3066, 3071, 3088, 3097, 3102, 3111, 3116, 3117, 3124, 3126, 3129, 3132, 3148, 3151, 3153, 3185, 3189, 3266, 3465, 3536, 3630, 3842
Zero-point energy: 11.569 eV
Entropy at 298.15 K (vibrations below 60 cm^-1 counted as 60): 640.9 J/(mol K)
Rotational constants (GHz): 0.418, 0.243, 0.202

49
C=C(/C=N/O)[C@H]1C[C@@H]([N+](=O)[O-])[C@](O)(CN)[C@@]1(CC)C(C)(C)C
H 1.6770 2.7122 0.1813
H 2.4229 -2.3653 -0.3322
H 1.1293 -4.2318 -0.6796
H 2.5200 -0.2146 0.2989
H 1.2824 -0.0314 -2.8800
H -0.1001 -1.1441 -2.7681
H -0.2487 0.3885 -3.6149
C 0.4108 -0.3679 2.2370
H -0.3271 2.7002 -0.8197
N 0.9388 -3.4966 -1.3458
C -2.3092 2.0219 1.4463
H 1.0250 2.3181 -1.9034
C -1.7214 0.6840 1.3986
C 1.5032 -2.2257 -0.8987
H -2.1606 0.6629 -2.5503
C -1.8361 0.4693 -1.5259
C -0.0237 2.1157 -1.6873
H -2.1649 -0.5218 -1.2369
N 0.2630 -2.9029 2.0099
C 0.2023 -0.0972 -2.7489
H -0.6359 -2.8165 -0.7641
N -1.6018 3.0779 1.3056
C 2.2921 1.8756 0.4994
O -0.8100 -2.0224 -0.2186
O 0.7829 -3.9251 1.5718
C 0.4045 0.0988 -0.1713
C -0.2195 0.5815 1.1934
C -2.5444 -0.3404 1.6653
H -0.6053 2.4634 -2.5426
H -3.5929 -0.1528 1.8565
H -0.2868 -0.6095 3.0326
C 1.9071 0.5564 -0.1713
H -3.3799 2.1104 1.6189
H -2.2087 -1.3646 1.6819
H 3.3277 2.1084 0.2505
O -2.4107 4.2198 1.4072
H 2.2458 0.5853 -1.2062
H 1.2853 0.0955 2.6921
H -2.3315 1.2033 -0.8982
H 2.2310 1.8126 1.5851
H 1.9182 -1.7979 1.5946
C 0.8518 -1.6203 1.4988
H -1.7791 4.9340 1.3004
C -0.3048 0.6191 -1.4875
C 0.4589 -1.4627 -0.0107
O -0.6718 -2.8845 2.7845
H 0.1429 1.5889 1.3722
H 1.3015 -3.7662 -2.2466
H 1.7505 -1.6414 -1.7742

## C=C(/C=N/O)[C@H]1CC[C@H](Cl)OC1, C8H12ClNO2

Vibrational wavenumbers, cm⁻¹: 51, 60, 108, 157, 165, 214, 244, 259, 292, 297, 342, 412, 424, 462, 477, 492, 557, 622, 643, 723, 803, 844, 902, 921, 926, 950, 967, 994, 1000, 1008, 1039, 1071, 1126, 1138, 1149, 1206, 1252, 1272, 1280, 1289, 1318, 1338, 1353, 1364, 1385, 1403, 1419, 1436, 1472, 1486, 1498, 1507, 1650, 1683, 2985, 3017, 3025, 3052, 3058, 3089, 3115, 3123, 3145, 3158, 3252, 3840
Zero-point energy: 5.350 eV
Entropy at 298.15 K (vibrations below 60 cm^-1 counted as 60): 450.8 J/(mol K)
Rotational constants (GHz): 1.612, 0.382, 0.328

24
C=C(/C=N/O)[C@H]1CC[C@H](Cl)OC1
H -1.5196 -2.3381 -0.2454
C -1.4541 0.1295 0.6103
C -0.0268 -1.0985 -1.1080
O 2.5305 -0.1395 -3.4374
C -1.4540 1.3454 1.5340
H 1.9623 0.2193 0.2394
C -0.1975 1.3215 2.3770
H -1.5313 -0.7754 1.2201
C 0.9671 -1.0358 -2.1779
C -0.1632 0.0951 -0.1989
H 1.1036 -1.8981 -2.8263
N 1.6610 0.0229 -2.3570
H -2.3230 0.1497 -0.0480
H -1.4553 2.2703 0.9557
H 2.9863 0.7046 -3.4696
H -0.1912 0.4560 3.0476
O 0.9565 1.3224 1.5865
C -0.7533 -2.2201 -0.9956
H -0.1054 0.9956 -0.8155
C 1.0184 0.1584 0.7716
H -2.3283 1.3478 2.1838
H -0.5923 -3.0479 -1.6727
H 1.0184 -0.7391 1.4043
Cl -0.1087 2.7539 3.4219